Calculated conformers (gas phase, atoms numbered as in the SMILES, hydrogens last, from a machine-learned potential, ±0.4 kJ/mol)

O=C(O)N(Br)c1ccc(F)cc1:

{"conformer": "1", "shape": "O1-C2-O3-H13 0°; O1-C2-N4-Br5 176°; C2-N4-C6-C7 50°", "delta_e_kj_per_mol": 0.0}
{"conformer": "2", "shape": "O1-C2-O3-H13 -1°; O1-C2-N4-Br5 1°; C2-N4-C6-C7 76°", "delta_e_kj_per_mol": 0.6}
{"conformer": "3", "shape": "O1-C2-O3-H13 -180°; O1-C2-N4-Br5 -11°; C2-N4-C6-C7 -118°", "delta_e_kj_per_mol": 15.2}
{"conformer": "4", "shape": "O1-C2-O3-H13 179°; O1-C2-N4-Br5 -174°; C2-N4-C6-C7 -110°", "delta_e_kj_per_mol": 15.7}

Cc1cccc(C(=O)CN(C)C)c1:

{"conformer": "1", "shape": "C5-C6-C7-O8 176°; C6-C7-C9-N10 -61°; C7-C9-N10-C11 176°", "delta_e_kj_per_mol": 0.0}
{"conformer": "2", "shape": "C5-C6-C7-O8 -2°; C6-C7-C9-N10 -62°; C7-C9-N10-C11 -64°", "delta_e_kj_per_mol": 0.3}
{"conformer": "3", "shape": "C5-C6-C7-O8 -180°; C6-C7-C9-N10 180°; C7-C9-N10-C11 -66°", "delta_e_kj_per_mol": 3.6}
{"conformer": "4", "shape": "C5-C6-C7-O8 -1°; C6-C7-C9-N10 -179°; C7-C9-N10-C11 65°", "delta_e_kj_per_mol": 4.2}
{"conformer": "5", "shape": "C5-C6-C7-O8 -178°; C6-C7-C9-N10 178°; C7-C9-N10-C11 -166°", "delta_e_kj_per_mol": 4.9}